## Bond lengths and angles (computed, isolated molecules, atoms numbered as in the SMILES, hydrogens last)

### OB(O)c1ccc(-c2ccc(F)cc2)cc1

bond	length (Å)
O1-B2	1.361
B2-O3	1.367
B2-C4	1.563
C4:C5	1.400
C5:C6	1.387
C6:C7	1.398
C7-C8	1.478
C8:C9	1.397
C9:C10	1.389
C10:C11	1.383
C11-F12	1.343
C11:C13	1.383
C13:C14	1.389
C7:C15	1.397
C15:C16	1.388
C16:C4	1.398
C14:C8	1.397

angle	value (degrees)
O1-B2-O3	117.6
O1-B2-C4	118.3
O3-B2-C4	124.1
B2-C4-C5	119.9
B2-C4-C16	122.7
C5-C4-C16	117.4
C4-C5-C6	121.4
C5-C6-C7	120.8
C6-C7-C8	120.9
C6-C7-C15	118.3
C8-C7-C15	120.8
C7-C8-C9	120.7
C7-C8-C14	120.8
C9-C8-C14	118.5

### OCCc1ccc(Cl)cc1

bond	length (Å)
O1-C2	1.415
C2-C3	1.526
C3-C4	1.503
C4:C5	1.395
C5:C6	1.392
C6:C7	1.387
C7-Cl8	1.731
C7:C9	1.389
C9:C10	1.389
C10:C4	1.396

angle	value (degrees)
O1-C2-C3	112.4
C2-C3-C4	111.5
C3-C4-C5	121.0
C3-C4-C10	120.7
C5-C4-C10	118.3
C4-C5-C6	121.2
C5-C6-C7	119.1
C6-C7-Cl8	119.6
C6-C7-C9	121.0
Cl8-C7-C9	119.5
C7-C9-C10	119.1
C9-C10-C4	121.3

### OCc1ccc(C2CCC2)cc1

bond	length (Å)
O1-C2	1.422
C2-C3	1.504
C3:C4	1.397
C4:C5	1.386
C5:C6	1.400
C6-C7	1.496
C7-C8	1.550
C8-C9	1.544
C9-C10	1.543
C6:C11	1.392
C11:C12	1.393
C12:C3	1.390
C10-C7	1.551

angle	value (degrees)
O1-C2-C3	112.8
C2-C3-C4	120.2
C2-C3-C12	121.2
C4-C3-C12	118.6
C3-C4-C5	120.6
C4-C5-C6	121.0
C5-C6-C7	121.2
C5-C6-C11	118.0
C7-C6-C11	120.7
C6-C7-C8	120.3
C6-C7-C10	119.9
C8-C7-C10	87.4
C7-C8-C9	88.3
C8-C9-C10	87.9

### OCc1ccc([C@H]2CO2)cc1

bond	length (Å)
O1-C2	1.421
C2-C3	1.504
C3:C4	1.390
C4:C5	1.393
C5:C6	1.390
C6-C7	1.483
C7-C8	1.466
C8-O9	1.427
C6:C10	1.397
C10:C11	1.385
C11:C3	1.398
O9-C7	1.429

angle	value (degrees)
O1-C2-C3	112.6
C2-C3-C4	121.1
C2-C3-C11	120.0
C4-C3-C11	118.8
C3-C4-C5	120.6
C4-C5-C6	120.3
C5-C6-C7	120.0
C5-C6-C10	119.2
C7-C6-C10	120.8
C6-C7-C8	121.5
C6-C7-O9	116.8
C8-C7-O9	59.0
C7-C8-O9	59.2
C8-O9-C7	61.8

### OCc1ccc(Cl)cc1

bond	length (Å)
O1-C2	1.416
C2-C3	1.504
C3:C4	1.390
C4:C5	1.392
C5:C6	1.386
C6-Cl7	1.733
C6:C8	1.390
C8:C9	1.387
C9:C3	1.394

angle	value (degrees)
O1-C2-C3	109.6
C2-C3-C4	121.7
C2-C3-C9	119.1
C4-C3-C9	119.1
C3-C4-C5	120.5
C4-C5-C6	119.4
C5-C6-Cl7	119.6
C5-C6-C8	121.0
Cl7-C6-C8	119.4
C6-C8-C9	118.9
C8-C9-C3	121.0

### OCc1ccc(F)cc1

bond	length (Å)
O1-C2	1.419
C2-C3	1.502
C3:C4	1.393
C4:C5	1.390
C5:C6	1.383
C6-F7	1.344
C6:C8	1.382
C8:C9	1.390
C9:C3	1.392

angle	value (degrees)
O1-C2-C3	109.2
C2-C3-C4	120.9
C2-C3-C9	119.9
C4-C3-C9	119.1
C3-C4-C5	120.6
C4-C5-C6	118.7
C5-C6-F7	118.9
C5-C6-C8	122.2
F7-C6-C8	118.8
C6-C8-C9	118.3
C8-C9-C3	121.0